Calculated positions (Å), a relaxed molecule. Atoms in the order of the SMILES, hydrogens last

CS(=O)(=O)[C@@H](c1ccccc1)C(F)(F)F:

atom x y z
C1 1.30 -1.56 -1.34
S2 0.99 0.04 -2.02
O3 2.19 0.53 -2.61
O4 -0.22 -0.03 -2.78
C5 0.57 1.10 -0.59
C6 -0.45 0.44 0.29
C7 -0.10 -0.25 1.46
C8 -1.08 -0.89 2.21
C9 -2.41 -0.86 1.81
C10 -2.76 -0.17 0.65
C11 -1.79 0.47 -0.10
C12 1.81 1.63 0.12
F13 2.66 0.66 0.47
F14 1.46 2.27 1.24
F15 2.47 2.50 -0.64
H16 0.41 -1.92 -0.84
H17 1.54 -2.17 -2.20
H18 2.15 -1.50 -0.66
H19 0.12 1.96 -1.10
H20 0.93 -0.29 1.78
H21 -0.79 -1.42 3.11
H22 -3.16 -1.36 2.40
H23 -3.79 -0.14 0.33
H24 -2.06 0.99 -1.01

Bonds of each atom but hydrogen, with their lengths:
C1: S2 1.77, H16 1.08, H17 1.08, H18 1.09
S2: C1 1.77, O3 1.42, O4 1.43, C5 1.83
O3: S2 1.42
O4: S2 1.43
C5: S2 1.83, C6 1.50, C12 1.52, H19 1.10
C6: C5 1.50, C7 1.40, C11 1.40
C7: C6 1.40, C8 1.39, H20 1.08
C8: C7 1.39, C9 1.39, H21 1.08
C9: C8 1.39, C10 1.39, H22 1.08
C10: C9 1.39, C11 1.38, H23 1.08
C11: C6 1.40, C10 1.38, H24 1.08
C12: C5 1.52, F13 1.34, F14 1.34, F15 1.33
F13: C12 1.34
F14: C12 1.34
F15: C12 1.33

Angles: C1–S2–O3 109°, C1–S2–O4 108°, C1–S2–C5 105°, O3–S2–O4 121°, O3–S2–C5 109°, O4–S2–C5 104°, S2–C5–C6 111°, S2–C5–C12 112°, C6–C5–C12 116°, C5–C6–C7 122°, C5–C6–C11 119°, C7–C6–C11 119°, C6–C7–C8 120°, C7–C8–C9 121°, C8–C9–C10 119°, C9–C10–C11 120°, C6–C11–C10 121°, C5–C12–F13 113°, C5–C12–F14 110°, C5–C12–F15 111°, F13–C12–F14 107°, F13–C12–F15 108°, F14–C12–F15 107°

C5 [C@@H]: H19, C6, C12 clockwise seen from S2